Dissociation curves (computed, gas phase, molecules kept rigid in the shapes that they have in contact, zero with the same shapes far apart, ±0.004 eV)

**BC[C@@H]1CO1 and OC=O, O···H**

distance (Å)  interaction energy (eV)
1.30          -0.107
1.50          -0.451
1.70          -0.522
1.90          -0.485
2.10          -0.414
2.40          -0.307
2.70          -0.221
3.20          -0.130
3.70          -0.080
4.70          -0.035
5.70          -0.018
7.70          -0.007

**CO[C@@H]1C=N1 and acetonitrile (CC#N), N···C**

distance (Å)  interaction energy (eV)
2.89          -0.140
3.09          -0.215
3.29          -0.233
3.49          -0.223
3.69          -0.201
3.99          -0.163
4.29          -0.129
4.79          -0.086
5.29          -0.059
6.29          -0.029
7.29          -0.017
9.29          -0.007

**[C-]#[N+]CCOC and acetonitrile (CC#N), C···N**

distance (Å)  interaction energy (eV)
2.85          -0.179
3.05          -0.284
3.25          -0.308
3.45          -0.294
3.65          -0.266
3.95          -0.218
4.25          -0.176
4.75          -0.123
5.25          -0.089
6.25          -0.050
7.25          -0.031
9.25          -0.015